**Calculated isomers (isolated molecules, 298.15 K)**

C8H13NO4 (±2 kJ/mol):

| isomer | relative enthalpy (kJ/mol) |
| --- | --- |
| COC(=O)[C@H]1C(=O)OC[C@@H]1N(C)C | 0 |
| COCCC(=O)C(=O)CNC(C)=O | 23 |
| CC(=O)O[C@H]1CCN(OC(C)=O)C1 | 75 |

C9H8F2 (±0.9 kJ/mol):

| isomer | relative enthalpy (kJ/mol) |
| --- | --- |
| C#C[C@@H]1C=C[C@H](C(F)F)C=C1 | 0 |
| C#C[C@@H]1C=C[C@@H](C(F)F)C=C1 | 0 |